**Tautomers, computed (gas phase, 298.15 K, ±4 kJ/mol)**

tautomer A	tautomer B	ΔH (A to B) (kJ/mol)	ΔG (A to B) (kJ/mol)	B at equilibrium (%)
C#CC(F)(F)c1cccc(O)c1	C#CC(F)(F)C1=CC=CC(=O)C1	71	69	<1
C#CC(F)C(COC(=O)C1CCCCC1)c1ccccn1	C#CC(F)C(COC(O)=C1CCCCC1)=C1C=CC=CN1	187	186	<1
C#CC(F)C(COC(=O)C1CCCCC1)c1ccccn1	C#CC(F)C(COC(=O)C1CCCCC1)=C1C=CC=CN1	64	67	<1
C#CC(F)C(COC(=O)C1CCCCC1)c1ccccn1	C#CC(F)C(COC(O)=C1CCCCC1)c1ccccn1	120	121	<1
C#CC(O)CC(=O)Nc1ccc(C(F)(F)Cl)c(Cl)c1	C#CC(O)C=C(O)Nc1ccc(C(F)(F)Cl)c(Cl)c1	99	98	<1
C#CC(O)CC(=O)Nc1ccc(C(F)(F)Cl)c(Cl)c1	C#CC(O)CC(O)=Nc1ccc(C(F)(F)Cl)c(Cl)c1	47	48	<1